Bond dissociation enthalpies, calculated (isolated molecules, 298.15 K, ±1.9 kJ/mol):

**NC(=O)CC(O)O**

| bond | radicals formed | bond dissociation enthalpy (kJ/mol) |
| --- | --- | --- |
| C-N | amino radical ([NH2]) + O=[C]CC(O)O | 424.9 |
| C-C | N[C]=O + [CH2]C(O)O | 382.7 |
| C-C | [CH2]C(N)=O + O[CH]O | 380.8 |
| C-O | NC(=O)C[CH]O + hydroxyl radical ([OH]) | 415.1 |
| N-H | [NH]C(=O)CC(O)O + hydrogen atom ([H]) | 476.5 |
| C-H | NC(=O)[CH]C(O)O + hydrogen atom ([H]) | 411.7 |
| C-H | NC(=O)C[C](O)O + hydrogen atom ([H]) | 394.2 |
| O-H | NC(=O)CC([O])O + hydrogen atom ([H]) | 455.3 |

**NC(O)(O)CC1CO1**

| bond | radicals formed | bond dissociation enthalpy (kJ/mol) |
| --- | --- | --- |
| C-N | amino radical ([NH2]) + O[C](O)CC1CO1 | 375.3 |
| C-O | N[C](O)CC1CO1 + hydroxyl radical ([OH]) | 418.6 |
| C-C | N[C](O)O + [CH2]C1CO1 | 365.4 |
| C-C | [CH2]C(N)(O)O + [CH]1CO1 | 413.8 |
| N-H | [NH]C(O)(O)CC1CO1 + hydrogen atom ([H]) | 435.9 |
| O-H | NC([O])(O)CC1CO1 + hydrogen atom ([H]) | 441.8 |
| C-H | NC(O)(O)[CH]C1CO1 + hydrogen atom ([H]) | 416.9 |
| C-H | NC(O)(O)C[C]1CO1 + hydrogen atom ([H]) | 430.7 |
| C-H | NC(O)(O)CC1[CH]O1 + hydrogen atom ([H]) | 434.7 |

**NCC(O)(O)CB(O)O**

| bond | radicals formed | bond dissociation enthalpy (kJ/mol) |
| --- | --- | --- |
| C-N | amino radical ([NH2]) + [CH2]C(O)(O)CB(O)O | 373.5 |
| C-C | [CH2]N + OB(O)C[C](O)O | 350.3 |
| C-O | NC[C](O)CB(O)O + hydroxyl radical ([OH]) | 410.1 |
| C-C | NC[C](O)O + [CH2]B(O)O | 361.7 |
| C-B | [CH2]C(O)(O)CN + O[B]O | 445.9 |
| B-O | NCC(O)(O)C[B]O + hydroxyl radical ([OH]) | 639.7 |
| N-H | [NH]CC(O)(O)CB(O)O + hydrogen atom ([H]) | 418.7 |
| C-H | N[CH]C(O)(O)CB(O)O + hydrogen atom ([H]) | 389.0 |
| O-H | NCC([O])(O)CB(O)O + hydrogen atom ([H]) | 450.6 |
| C-H | NCC(O)(O)[CH]B(O)O + hydrogen atom ([H]) | 400.7 |
| O-H | NCC(O)(O)CB([O])O + hydrogen atom ([H]) | 475.4 |